Calculated bond dissociation enthalpy by substituent (gas phase, 298.15 K, from a machine-learned potential, ±0.5 kcal/mol):

substituent,molecule,product,bond dissociation enthalpy (kcal/mol)
H,CC(CC=O)B(O)O,C[C](CC=O)B(O)O + [H],91.5
vinyl,C=CCC(CC=O)B(O)O,C=CC[C](CC=O)B(O)O + [H],91.6
hydroxymethyl,O=CCC(CCO)B(O)O,O=CC[C](CCO)B(O)O + [H],91.9
carboxymethyl,O=CCC(CCC(=O)O)B(O)O,O=CC[C](CCC(=O)O)B(O)O + [H],92.0
acetoxy,CC(=O)OCC(CC=O)B(O)O,CC(=O)OC[C](CC=O)B(O)O + [H],92.4

substituent,molecule,product,bond dissociation enthalpy (kcal/mol)
trimethylsilyl,C[Si](C)(C)CC(Cl)C1CCC1,C[Si](C)(C)C[C](Cl)C1CCC1 + [H],93.9
4-methylphenyl,Cc1ccc(CC(Cl)C2CCC2)cc1,Cc1ccc(C[C](Cl)C2CCC2)cc1 + [H],95.5
H,CC(Cl)C1CCC1,C[C](Cl)C1CCC1 + [H],96.0
methoxycarbonyl,COC(=O)CC(Cl)C1CCC1,COC(=O)C[C](Cl)C1CCC1 + [H],96.6
carboxy,O=C(O)CC(Cl)C1CCC1,O=C(O)C[C](Cl)C1CCC1 + [H],97.4